**Calculated effects of one substituent (isolated molecules, 298.15 K, from a machine-learned potential, ±2 kJ/mol)**

Bond dissociation enthalpy

| substituent | molecule | product | bond dissociation enthalpy (kJ/mol) |
| --- | --- | --- | --- |
| fluoro | N#Cc1cccc(C(=O)NCF)c1 | N#Cc1[c]c(C(=O)NCF)ccc1 + [H] | 470 |
| dimethylamino | CN(C)CNC(=O)c1cccc(C#N)c1 | CN(C)CNC(=O)c1[c]c(C#N)ccc1 + [H] | 470 |
| ethyl | CCCNC(=O)c1cccc(C#N)c1 | CCCNC(=O)c1[c]c(C#N)ccc1 + [H] | 470 |
| amino | N#Cc1cccc(C(=O)NCN)c1 | N#Cc1[c]c(C(=O)NCN)ccc1 + [H] | 471 |
| trifluoromethyl | N#Cc1cccc(C(=O)NCC(F)(F)F)c1 | N#Cc1[c]c(C(=O)NCC(F)(F)F)ccc1 + [H] | 471 |
| methylthio | CSCNC(=O)c1cccc(C#N)c1 | CSCNC(=O)c1[c]c(C#N)ccc1 + [H] | 471 |
| cyano | N#CCNC(=O)c1cccc(C#N)c1 | N#CCNC(=O)c1[c]c(C#N)ccc1 + [H] | 472 |
| nitro | N#Cc1cccc(C(=O)NC[N+](=O)[O-])c1 | N#Cc1[c]c(C(=O)NC[N+](=O)[O-])ccc1 + [H] | 473 |
| formyl | N#Cc1cccc(C(=O)NCC=O)c1 | N#Cc1[c]c(C(=O)NCC=O)ccc1 + [H] | 473 |
| carboxy | N#Cc1cccc(C(=O)NCC(=O)O)c1 | N#Cc1[c]c(C(=O)NCC(=O)O)ccc1 + [H] | 473 |
| hydroxy | N#Cc1cccc(C(=O)NCO)c1 | N#Cc1[c]c(C(=O)NCO)ccc1 + [H] | 473 |
| carbamoyl | N#Cc1cccc(C(=O)NCC(N)=O)c1 | N#Cc1[c]c(C(=O)NCC(N)=O)ccc1 + [H] | 474 |

| substituent | molecule | product | bond dissociation enthalpy (kJ/mol) |
| --- | --- | --- | --- |
| H | CC(=O)CC=N | CC(=O)CC=[N] + [H] | 378 |
| cyclobutyl | CC(=O)CC(=N)C1CCC1 | CC(=O)CC(=[N])C1CCC1 + [H] | 382 |
| vinyl | C=CC(=N)CC(C)=O | C=CC(=[N])CC(C)=O + [H] | 383 |
| 4-pyridyl | CC(=O)CC(=N)c1ccncc1 | CC(=O)CC(=[N])c1ccncc1 + [H] | 384 |
| carboxy | CC(=O)CC(=N)C(=O)O | CC(=O)CC(=[N])C(=O)O + [H] | 395 |
| phenoxy | CC(=O)CC(=N)Oc1ccccc1 | CC(=O)CC(=[N])Oc1ccccc1 + [H] | 408 |
| hydroxy | CC(=O)CC(=N)O | CC(=O)CC(=[N])O + [H] | 420 |

Deprotonation enthalpy

| substituent | molecule | product | deprotonation enthalpy (kJ/mol) |
| --- | --- | --- | --- |
| phenoxy | NC(C(=O)NCOc1ccccc1)C1CC1 | NC(C(=O)[N-]COc1ccccc1)C1CC1 | 1454 |
| formyl | NC(C(=O)NCC=O)C1CC1 | NC(C(=O)[N-]CC=O)C1CC1 | 1460 |
| hydroxy | NC(C(=O)NCO)C1CC1 | NC(C(=O)[N-]CO)C1CC1 | 1464 |
| fluoro | NC(C(=O)NCF)C1CC1 | NC(C(=O)[N-]CF)C1CC1 | 1464 |
| ethynyl | C#CCNC(=O)C(N)C1CC1 | C#CC[N-]C(=O)C(N)C1CC1 | 1467 |
| acetoxy | CC(=O)OCNC(=O)C(N)C1CC1 | CC(=O)OC[N-]C(=O)C(N)C1CC1 | 1467 |
| dimethylamino | CN(C)CNC(=O)C(N)C1CC1 | CN(C)C[N-]C(=O)C(N)C1CC1 | 1479 |
| methoxy | COCNC(=O)C(N)C1CC1 | COC[N-]C(=O)C(N)C1CC1 | 1482 |
| amino | NCNC(=O)C(N)C1CC1 | NC[N-]C(=O)C(N)C1CC1 | 1485 |
| cyclopropyl | NC(C(=O)NCC1CC1)C1CC1 | NC(C(=O)[N-]CC1CC1)C1CC1 | 1487 |
| allyl | C=CCCNC(=O)C(N)C1CC1 | C=CCC[N-]C(=O)C(N)C1CC1 | 1491 |
| methyl | CCNC(=O)C(N)C1CC1 | CC[N-]C(=O)C(N)C1CC1 | 1493 |